# Calculated addition of hydrogen cyanide to the carbonyl group with C#N by substituent (isolated molecules, 298.15 K, ±0.02 eV)

substituent	molecule	product	reaction enthalpy (eV)
carbamoyl	NC(=O)C(=O)C(=O)Br	N#CC(O)(C(N)=O)C(=O)Br	-0.679
H	O=CC(=O)Br	N#CC(O)C(=O)Br	-0.652
benzyl	O=C(Br)C(=O)Cc1ccccc1	N#CC(O)(Cc1ccccc1)C(=O)Br	-0.543
cyano	N#CC(=O)C(=O)Br	N#CC(O)(C#N)C(=O)Br	-0.443
4-chlorophenyl	O=C(Br)C(=O)c1ccc(Cl)cc1	N#CC(O)(C(=O)Br)c1ccc(Cl)cc1	-0.413
2-thienyl	O=C(Br)C(=O)c1cccs1	N#CC(O)(C(=O)Br)c1cccs1	-0.304